Bond dissociation enthalpies of NC(O)(Br)CCl (calculated, isolated molecules, 298.15 K, some bonds left out, machine-learned potential, ±1.8 kJ/mol)

bond	radicals formed	bond dissociation enthalpy (kJ/mol)
C-O	N[C](Br)CCl + hydroxyl radical, [OH]	392.5
C-N	amino radical, [NH2] + O[C](Br)CCl	382.6
C-C	N[C](O)Br + [CH2]Cl	346.1